Calculated positions (nm) and forces (kJ/mol/nm, ±9), distorted molecules. Atoms in the order of the SMILES, hydrogens last

## C=CC/C(O)=C\[SiH3]

Energy above the relaxed shape: 448.1 kJ/mol

| atom | x (nm) | y (nm) | z (nm) | Fx (kJ/mol/nm) | Fy (kJ/mol/nm) | Fz (kJ/mol/nm) |
| --- | --- | --- | --- | --- | --- | --- |
| C1 | 0.0590 | -0.0085 | -0.2525 | -16 | -9 | 51 |
| C2 | 0.1247 | 0.0208 | -0.1406 | 341 | -285 | -908 |
| C3 | 0.1037 | -0.0513 | -0.0105 | 3791 | -4227 | -5496 |
| C4 | 0.0937 | 0.0403 | 0.0815 | -17180 | 914 | 7270 |
| O5 | 0.1583 | 0.1243 | 0.1352 | 8605 | 5509 | 1942 |
| C6 | -0.0676 | 0.0485 | 0.1471 | 3997 | -1098 | -2424 |
| Si7 | -0.2098 | -0.0573 | 0.0953 | 624 | 493 | 155 |
| H8 | -0.0143 | -0.0881 | -0.2554 | 11 | -2 | 3 |
| H9 | 0.0766 | 0.0462 | -0.3439 | -35 | 36 | 21 |
| H10 | 0.1971 | 0.1014 | -0.1396 | 1 | 6 | -8 |
| H11 | 0.0319 | -0.1320 | -0.0240 | -315 | 472 | 670 |
| H12 | 0.1981 | -0.0951 | 0.0230 | 735 | -1023 | -847 |
| H13 | 0.1249 | 0.1862 | 0.2006 | -788 | -679 | -303 |
| H14 | -0.0860 | 0.1241 | 0.2232 | 436 | 162 | 47 |
| H15 | -0.3144 | -0.0494 | 0.1991 | -68 | -35 | 9 |
| H16 | -0.1695 | -0.1985 | 0.0792 | -18 | -131 | -83 |
| H17 | -0.2690 | -0.0133 | -0.0329 | -120 | -102 | -98 |

Bond to hydrogen, length, relaxed length, force on H away from its neighbour:
C1–H8 0.1082 0.1082 -6
C1–H9 0.1080 0.1080 -5
C2–H10 0.1083 0.1083 5
C3–H11 0.1089 0.1089 -225
C3–H12 0.1093 0.1093 785
O5–H13 0.0960 0.0960 -370
C6–H14 0.1088 0.1088 72
Si7–H15 0.1476 0.1476 53
Si7–H16 0.1477 0.1477 129
Si7–H17 0.1479 0.1479 103

## C[S@](=O)/C=C\C=C\Br

Energy above the relaxed shape: 53.5 kJ/mol

| atom | x (nm) | y (nm) | z (nm) | Fx (kJ/mol/nm) | Fy (kJ/mol/nm) | Fz (kJ/mol/nm) |
| --- | --- | --- | --- | --- | --- | --- |
| C1 | -0.0698 | -0.0185 | 0.2661 | 13 | 19 | 1 |
| S2 | 0.0811 | -0.0156 | 0.1678 | -10 | -44 | 20 |
| O3 | 0.1024 | 0.1251 | 0.1275 | 0 | 28 | -23 |
| C4 | 0.0152 | -0.1095 | 0.0328 | 7 | -7 | 24 |
| C5 | 0.0068 | -0.0724 | -0.0959 | 6 | -2 | 23 |
| C6 | 0.0417 | 0.0561 | -0.1541 | -122 | -273 | -128 |
| C7 | 0.0245 | 0.0753 | -0.2852 | -1341 | -2458 | -2451 |
| Br8 | 0.0668 | 0.2369 | -0.3703 | -37 | -102 | 0 |
| H9 | -0.0980 | -0.1214 | 0.2872 | -2 | -9 | -1 |
| H10 | -0.0472 | 0.0340 | 0.3586 | 2 | 1 | 0 |
| H11 | -0.1476 | 0.0334 | 0.2105 | -7 | -3 | -4 |
| H12 | -0.0115 | -0.2103 | 0.0625 | 2 | 16 | -8 |
| H13 | -0.0303 | -0.1473 | -0.1651 | 4 | 28 | -8 |
| H14 | 0.0806 | 0.1338 | -0.0902 | 18 | 60 | -5 |
| H15 | -0.0228 | -0.0147 | -0.3657 | 1467 | 2747 | 2560 |

Bond to hydrogen, length, relaxed length, force on H away from its neighbour:
C1–H9 0.1088 0.1088 9
C1–H10 0.1087 0.1087 1
C1–H11 0.1088 0.1088 6
C4–H12 0.1084 0.1084 -18
C5–H13 0.1085 0.1085 -16
C6–H14 0.1079 0.1079 47
C7–H15 0.1297 0.1081 -4031

## N[C@H]1C=C(c2ccccc2)C1

Energy above the relaxed shape: 174.0 kJ/mol

| atom | x (nm) | y (nm) | z (nm) | Fx (kJ/mol/nm) | Fy (kJ/mol/nm) | Fz (kJ/mol/nm) |
| --- | --- | --- | --- | --- | --- | --- |
| N1 | 0.0368 | 0.3760 | 0.0796 | 3870 | -370 | -1425 |
| C2 | 0.0965 | 0.2654 | 0.0084 | -2136 | -2712 | 2482 |
| C3 | 0.1112 | 0.1346 | 0.1024 | -2228 | 91 | -5063 |
| C4 | 0.0392 | 0.0580 | 0.0075 | 1033 | 1190 | 1602 |
| C5 | -0.0067 | -0.0820 | 0.0002 | 2082 | 1613 | 2520 |
| C6 | 0.0347 | -0.1721 | 0.0993 | -872 | -1927 | -1426 |
| C7 | -0.0002 | -0.3095 | 0.0878 | -62 | 3428 | 789 |
| C8 | -0.0888 | -0.3462 | -0.0070 | -726 | -1488 | -4562 |
| C9 | -0.1214 | -0.2609 | -0.1178 | -744 | 1569 | 1798 |
| C10 | -0.0855 | -0.1206 | -0.0994 | -2481 | -2481 | -4743 |
| C11 | 0.0127 | 0.1709 | -0.0910 | -3522 | 1561 | 5418 |
| H12 | -0.0437 | 0.3547 | 0.1225 | -3424 | -912 | 1623 |
| H13 | 0.0279 | 0.4502 | 0.0171 | -478 | 1499 | -771 |
| H14 | 0.1832 | 0.2970 | -0.0348 | 2376 | 785 | -1041 |
| H15 | 0.1623 | 0.1124 | 0.1903 | 613 | -190 | 1348 |
| H16 | 0.0968 | -0.1412 | 0.1771 | 864 | 528 | 1055 |
| H17 | 0.0224 | -0.3739 | 0.1651 | 761 | -1290 | 1299 |
| H18 | -0.1075 | -0.4531 | -0.0299 | -194 | 614 | 796 |
| H19 | -0.1948 | -0.2914 | -0.1989 | 1258 | 308 | 1066 |
| H20 | -0.1153 | -0.0523 | -0.1857 | 459 | -640 | 1445 |
| H21 | -0.1019 | 0.2061 | -0.0854 | 2285 | -777 | -417 |
| H22 | 0.0440 | 0.1643 | -0.1850 | 1266 | -400 | -3795 |

Bond to hydrogen, length, relaxed length, force on H away from its neighbour:
N1–H12 0.0937 0.1013 3893
N1–H13 0.0974 0.1012 1680
C2–H14 0.1019 0.1091 2707
C3–H15 0.1041 0.1082 1480
C6–H16 0.1042 0.1081 1459
C7–H17 0.1031 0.1082 1946
C8–H18 0.1109 0.1081 -723
C9–H19 0.1136 0.1080 -1657
C10–H20 0.1140 0.1083 -1597
C11–H21 0.1200 0.1091 -2429
C11–H22 0.0993 0.1090 4018

## CC#Cc1nccc(B(O)O)n1

Energy above the relaxed shape: 756.1 kJ/mol

| atom | x (nm) | y (nm) | z (nm) | Fx (kJ/mol/nm) | Fy (kJ/mol/nm) | Fz (kJ/mol/nm) |
| --- | --- | --- | --- | --- | --- | --- |
| C1 | 0.3965 | 0.0226 | 0.2151 | -4037 | 4049 | -1782 |
| C2 | 0.2517 | -0.0061 | 0.1748 | 20312 | 4241 | 9728 |
| C3 | 0.1625 | -0.0281 | 0.1208 | -22128 | -4871 | -9729 |
| C4 | -0.0013 | -0.0505 | 0.0790 | 10485 | 2266 | -485 |
| N5 | -0.0657 | -0.1301 | 0.1559 | -4004 | 1001 | -3742 |
| C6 | -0.1852 | -0.1355 | 0.0715 | -1095 | -7260 | 9609 |
| C7 | -0.2325 | -0.0834 | -0.0382 | -4881 | 767 | -3158 |
| C8 | -0.1472 | 0.0046 | -0.0940 | 5181 | 1985 | -1722 |
| B9 | -0.1654 | 0.0934 | -0.2295 | -3483 | -1112 | 1050 |
| O10 | -0.2978 | 0.0935 | -0.2739 | 970 | 159 | -2832 |
| O11 | -0.0697 | 0.1689 | -0.2786 | -4735 | 373 | -6161 |
| N12 | -0.0020 | 0.0113 | -0.0405 | -6611 | -274 | -600 |
| H13 | 0.3858 | 0.0710 | 0.3118 | 1171 | -288 | 47 |
| H14 | 0.4391 | 0.0908 | 0.1329 | -954 | 24 | 1443 |
| H15 | 0.4574 | -0.0525 | 0.1927 | 2172 | -3696 | 584 |
| H16 | -0.2431 | -0.2194 | 0.1435 | 385 | 2169 | -2640 |
| H17 | -0.3601 | -0.1035 | -0.0850 | 4255 | 584 | 1560 |
| H18 | -0.3068 | 0.1198 | -0.3733 | 275 | -400 | 2808 |
| H19 | -0.0149 | 0.1681 | -0.2140 | 6720 | 284 | 6022 |

Bond to hydrogen, length, relaxed length, force on H away from its neighbour:
C1–H13 0.1087 0.1087 -202
C1–H14 0.1150 0.1087 -1371
C1–H15 0.0993 0.1088 3998
C6–H16 0.1248 0.1082 -3160
C7–H17 0.1374 0.1081 -4569
O10–H18 0.1032 0.0959 -2830
O11–H19 0.0847 0.0965 8936